**Bond lengths and angles of C#Cc1cccc(OCC(=O)OC)c1 (computed, gas phase, atoms numbered as in the SMILES, hydrogens last)**

bond	length (Å)
C1#C2	1.207
C2-C3	1.431
C3:C4	1.393
C4:C5	1.392
C5:C6	1.384
C6:C7	1.395
C7-O8	1.364
O8-C9	1.405
C9-C10	1.519
C10=O11	1.204
C10-O12	1.330
O12-C13	1.434
C7:C14	1.389
C14:C3	1.403

angle	value (degrees)
C1-C2-C3	179.9
C2-C3-C4	120.3
C2-C3-C14	119.3
C4-C3-C14	120.3
C3-C4-C5	119.4
C4-C5-C6	120.7
C5-C6-C7	119.8
C6-C7-O8	115.4
C6-C7-C14	120.4
O8-C7-C14	124.2
C7-O8-C9	117.1
O8-C9-C10	115.1
C9-C10-O11	122.4
C9-C10-O12	112.7